Calculated bond dissociation enthalpies (gas phase, 298.15 K, ±0.02 eV):

CP(C)C1=CC(C=O)C1:

bond	radicals formed	bond dissociation enthalpy (eV)
C-P	[CH3] (methyl radical) + C[P]C1=CC(C=O)C1	3.034
C-P	C[P]C + O=CC1C=[C]C1	3.795
C-C	CP(C)C1=C[CH]C1 + [CH]=O (formyl radical)	3.178
C-H	[CH2]P(C)C1=CC(C=O)C1 + [H] (hydrogen atom)	4.251
C-H	CP(C)C1=[C]C(C=O)C1 + [H] (hydrogen atom)	4.857
C-H	CP(C)C1=C[C](C=O)C1 + [H] (hydrogen atom)	3.532
C-H	CP(C)C1=CC([C]=O)C1 + [H] (hydrogen atom)	3.889
C-H	CP(C)C1=CC(C=O)[CH]1 + [H] (hydrogen atom)	3.985

CS(=O)(=O)C1=CCC1:

bond	radicals formed	bond dissociation enthalpy (eV)
C-S	[CH3] (methyl radical) + O=[S](=O)C1=CCC1	3.066
C-S	C[S](=O)=O + [C]1=CCC1	3.521
C-H	[CH2]S(=O)(=O)C1=CCC1 + [H] (hydrogen atom)	4.542
C-H	CS(=O)(=O)C1=[C]CC1 + [H] (hydrogen atom)	4.879
C-H	CS(=O)(=O)C1=C[CH]C1 + [H] (hydrogen atom)	3.878
C-H	CS(=O)(=O)C1=CC[CH]1 + [H] (hydrogen atom)	4.008

CS(=O)C1=CCC1:

bond	radicals formed	bond dissociation enthalpy (eV)
C-S	[CH3] (methyl radical) + O=[S]C1=CCC1	2.194
C-S	C[S]=O + [C]1=CCC1	2.832
C-H	[CH2]S(=O)C1=CCC1 + [H] (hydrogen atom)	4.424
C-H	CS(=O)C1=[C]CC1 + [H] (hydrogen atom)	4.913
C-H	CS(=O)C1=C[CH]C1 + [H] (hydrogen atom)	3.921
C-H	CS(=O)C1=CC[CH]1 + [H] (hydrogen atom)	4.035

CS(=O)C1C=CC1:

bond	radicals formed	bond dissociation enthalpy (eV)
C-S	[CH3] (methyl radical) + O=[S]C1C=CC1	2.357
C-S	C[S]=O + [CH]1C=CC1	1.989
C-H	[CH2]S(=O)C1C=CC1 + [H] (hydrogen atom)	4.380
C-H	CS(=O)[C]1C=CC1 + [H] (hydrogen atom)	3.976
C-H	CS(=O)C1[C]=CC1 + [H] (hydrogen atom)	4.876
C-H	CS(=O)C1C=[C]C1 + [H] (hydrogen atom)	4.864
C-H	CS(=O)C1[CH]C=C1 + [H] (hydrogen atom)	3.955

CSC1=CC(O)C1:

bond	radicals formed	bond dissociation enthalpy (eV)
C-S	[CH3] (methyl radical) + OC1C=C([S])C1	3.013
C-S	C[S] + OC1C=[C]C1	3.931
C-O	CSC1=C[CH]C1 + [OH] (hydroxyl radical)	3.773
C-H	[CH2]SC1=CC(O)C1 + [H] (hydrogen atom)	4.129
C-H	CSC1=[C]C(O)C1 + [H] (hydrogen atom)	4.894
C-H	CSC1=C[C](O)C1 + [H] (hydrogen atom)	3.869
O-H	CSC1=CC([O])C1 + [H] (hydrogen atom)	4.538
C-H	CSC1=CC(O)[CH]1 + [H] (hydrogen atom)	4.010

CSC1C=C(C#N)C1:

bond	radicals formed	bond dissociation enthalpy (eV)
C-S	[CH3] (methyl radical) + N#CC1=CC([S])C1	3.242
C-S	C[S] + N#CC1=C[CH]C1	2.645
C-C	CSC1C=[C]C1 + [C]#N	5.809
C-H	[CH2]SC1C=C(C#N)C1 + [H] (hydrogen atom)	4.069
C-H	CS[C]1C=C(C#N)C1 + [H] (hydrogen atom)	3.499
C-H	CSC1[C]=C(C#N)C1 + [H] (hydrogen atom)	4.915
C-H	CSC1[CH]C(C#N)=C1 + [H] (hydrogen atom)	4.011